**Conformers, calculated (isolated molecules, atoms numbered as in the SMILES, hydrogens last, machine-learned potential, ±0.004 eV)**

Fc1ccc(-c2cccc(-c3ccco3)c2)cc1:

| conformer | shape | ΔE (eV) |
| --- | --- | --- |
| 1 | C4-C5-C6-C7 -141°; C9-C10-C11-C12 1° | 0.000 |
| 2 | C4-C5-C6-C7 -140°; C9-C10-C11-C12 -174° | 0.003 |

Fc1ccc(-c2cccc(OC(F)(F)F)c2)cc1:

| conformer | shape | ΔE (eV) |
| --- | --- | --- |
| 1 | C4-C5-C6-C7 -39°; C9-C10-O11-C12 -94°; C10-O11-C12-F13 -61° | 0.000 |
| 2 | C4-C5-C6-C7 -39°; C9-C10-O11-C12 1°; C10-O11-C12-F13 -61° | 0.020 |
| 3 | C4-C5-C6-C7 -140°; C9-C10-O11-C12 -159°; C10-O11-C12-F13 170° | 0.024 |

Fc1ccc(-c2cccc(S)c2)cc1:

| conformer | shape | ΔE (eV) |
| --- | --- | --- |
| 1 | C4-C5-C6-C7 -141°; C9-C10-S11-H20 -3° | 0.000 |
| 2 | C4-C5-C6-C7 -41°; C9-C10-S11-H20 178° | 0.001 |

N#CCc1cccc(-c2ccc([N+](=O)[O-])cc2)c1:

| conformer | shape | ΔE (eV) |
| --- | --- | --- |
| 1 | C2-C3-C4-C5 -168°; C7-C8-C9-C10 -38°; C11-C12-N13-O14 -178° | 0.000 |
| 2 | C2-C3-C4-C5 -12°; C7-C8-C9-C10 -39°; C11-C12-N13-O14 179° | 0.013 |
| 3 | C2-C3-C4-C5 78°; C7-C8-C9-C10 39°; C11-C12-N13-O14 1° | 0.035 |
| 4 | C2-C3-C4-C5 68°; C7-C8-C9-C10 -38°; C11-C12-N13-O14 -179° | 0.036 |

N#CCc1cccc(-c2ccncc2)c1:

| conformer | shape | ΔE (eV) |
| --- | --- | --- |
| 1 | C2-C3-C4-C5 103°; C7-C8-C9-C10 37° | 0.000 |
| 2 | C2-C3-C4-C5 -81°; C7-C8-C9-C10 -143° | 0.008 |

N#CCc1cccc(C2CCC2)c1:

| conformer | shape | ΔE (eV) |
| --- | --- | --- |
| 1 | C2-C3-C4-C5 171°; C7-C8-C9-C10 -32° | 0.000 |
| 2 | C2-C3-C4-C5 0°; C7-C8-C9-C10 -54° | 0.002 |
| 3 | C2-C3-C4-C5 -92°; C7-C8-C9-C10 -128° | 0.024 |
| 4 | C2-C3-C4-C5 64°; C7-C8-C9-C10 36° | 0.025 |
| 5 | C2-C3-C4-C5 -91°; C7-C8-C9-C10 -144° | 0.028 |